Reaction enthalpies from bond strengths (computed, isolated molecules, 298.15 K, bond dissociation enthalpies in kcal/mol, from a machine-learned potential, ±0.5 kcal/mol)

N#CCC1C=CNC=C1 + C -> CC#N + CC1C=CNC=C1; broken C-C in N#CCC1C=CNC=C1 122.9, C-H in C 104.7; formed C-C in CC#N 122.3, C-H in CC1C=CNC=C1 102.0; ΔH 227.6 - 224.3 = 3.3 kcal/mol